Heats of reaction, computed (gas phase, 298.15 K, ±0.02 eV)

reaction	type	ΔH (eV)	Gibbs energy of reaction (eV)
C#CCC(O)CC=O → C#CC=CCC=O + O	reverse of the addition of water to the C=C bond	0.485	-0.025
C#CCC(C=O)CCBr → C#CCC(C=C)C=O + Br	reverse of the addition of hydrogen bromide to the C=C bond	0.770	0.276
O=CC(Br)C(Br)CBr → C=CC(Br)C=O + BrBr	reverse of the addition of bromine to the C=C bond	1.205	0.695
C#CC(C=C)C=O + CC → C=CC(C#CC)C=O + C	reverse of the exchange of groups with methane	-0.323	-0.333
C=CC(C#N)C=NC + O → C=CC(C#N)C=O + CN	reverse of the imine formation with methylamine	0.295	0.233
C=CC(C=C)C(=O)O + O → C=CC(C=C)C=O + OO	reverse of the oxidation of the C(=O)-H group with hydrogen peroxide	3.829	3.761
C=CC(C(=C)C)C(=O)O + O → C=CC(C=O)C(=C)C + OO	reverse of the oxidation of the C(=O)-H group with hydrogen peroxide	3.813	3.737
CC(O)C(C=O)C(=O)O → C=CC(C=O)C(=O)O + O	reverse of the addition of water to the C=C bond	0.623	0.070